**Conformers, calculated (gas phase, atoms numbered as in the SMILES, hydrogens last, ±0.004 eV)**

O/N=C\c1cncnn1

{"conformer": "1", "shape": "H10-O1-N2-C3 180°; N2-C3-C4-C5 0°", "energy_above_the_lowest_ev": 0.000}
{"conformer": "2", "shape": "H10-O1-N2-C3 0°; N2-C3-C4-C5 -180°; hydrogen bond O1-H···N9 1.77 Å", "energy_above_the_lowest_ev": 0.041}
{"conformer": "3", "shape": "H10-O1-N2-C3 -180°; N2-C3-C4-C5 180°", "energy_above_the_lowest_ev": 0.229}

NC/C=C/C=C/c1ccccc1

{"conformer": "1", "shape": "H13-N1-C2-C3 65°; N1-C2-C3-C4 -124°; C3-C4-C5-C6 179°; C5-C6-C7-C8 -6°", "energy_above_the_lowest_ev": 0.000}
{"conformer": "2", "shape": "H13-N1-C2-C3 -65°; N1-C2-C3-C4 -117°; C3-C4-C5-C6 180°; C5-C6-C7-C8 -177°", "energy_above_the_lowest_ev": 0.002}
{"conformer": "3", "shape": "H13-N1-C2-C3 -59°; N1-C2-C3-C4 0°; C3-C4-C5-C6 -180°; C5-C6-C7-C8 -176°", "energy_above_the_lowest_ev": 0.005}
{"conformer": "4", "shape": "H13-N1-C2-C3 67°; N1-C2-C3-C4 7°; C3-C4-C5-C6 -179°; C5-C6-C7-C8 -174°", "energy_above_the_lowest_ev": 0.014}
{"conformer": "5", "shape": "H13-N1-C2-C3 -175°; N1-C2-C3-C4 -121°; C3-C4-C5-C6 180°; C5-C6-C7-C8 177°", "energy_above_the_lowest_ev": 0.071}

NC/C=C\C=C\c1ccccc1

{"conformer": "1", "shape": "H13-N1-C2-C3 62°; N1-C2-C3-C4 113°; C3-C4-C5-C6 180°; C5-C6-C7-C8 -177°", "energy_above_the_lowest_ev": 0.000}
{"conformer": "2", "shape": "H13-N1-C2-C3 55°; N1-C2-C3-C4 -119°; C3-C4-C5-C6 -179°; C5-C6-C7-C8 -169°", "energy_above_the_lowest_ev": 0.001}
{"conformer": "3", "shape": "H13-N1-C2-C3 170°; N1-C2-C3-C4 61°; C3-C4-C5-C6 179°; C5-C6-C7-C8 -180°", "energy_above_the_lowest_ev": 0.044}
{"conformer": "4", "shape": "H13-N1-C2-C3 -58°; N1-C2-C3-C4 -129°; C3-C4-C5-C6 -178°; C5-C6-C7-C8 -1°", "energy_above_the_lowest_ev": 0.062}
{"conformer": "5", "shape": "H13-N1-C2-C3 -60°; N1-C2-C3-C4 1°; C3-C4-C5-C6 180°; C5-C6-C7-C8 1°", "energy_above_the_lowest_ev": 0.128}

CN(C)CNC(=O)[C@H](N)CC#N

{"conformer": "1", "shape": "C1-N2-C4-N5 63°; N2-C4-N5-C6 97°; C4-N5-C6-O7 4°; N5-C6-C8-N9 -21°; C6-C8-N9-H23 165°", "energy_above_the_lowest_ev": 0.000}
{"conformer": "2", "shape": "C1-N2-C4-N5 169°; N2-C4-N5-C6 106°; C4-N5-C6-O7 5°; N5-C6-C8-N9 -20°; C6-C8-N9-H23 -77°", "energy_above_the_lowest_ev": 0.036}
{"conformer": "3", "shape": "C1-N2-C4-N5 -71°; N2-C4-N5-C6 108°; C4-N5-C6-O7 4°; N5-C6-C8-N9 15°; C6-C8-N9-H23 78°", "energy_above_the_lowest_ev": 0.063}
{"conformer": "4", "shape": "C1-N2-C4-N5 169°; N2-C4-N5-C6 -93°; C4-N5-C6-O7 -5°; N5-C6-C8-N9 -26°; C6-C8-N9-H23 -75°", "energy_above_the_lowest_ev": 0.086}
{"conformer": "5", "shape": "C1-N2-C4-N5 -74°; N2-C4-N5-C6 138°; C4-N5-C6-O7 4°; N5-C6-C8-N9 -130°; C6-C8-N9-H23 -43°", "energy_above_the_lowest_ev": 0.117}